## Conformers, computed (gas phase, atoms numbered as in the SMILES, hydrogens last, machine-learned potential, ±0.004 eV)

### OCCC[C@H](Br)c1ccco1

conformer,shape,ΔE (eV)
1,H12-O1-C2-C3 -55°; O1-C2-C3-C4 -67°; C2-C3-C4-C5 65°; C3-C4-C5-Br6 179°; C4-C5-C7-C8 -133°,0.000
2,H12-O1-C2-C3 -179°; O1-C2-C3-C4 -66°; C2-C3-C4-C5 77°; C3-C4-C5-Br6 -177°; C4-C5-C7-C8 -130°,0.018
3,H12-O1-C2-C3 -66°; O1-C2-C3-C4 -51°; C2-C3-C4-C5 -51°; C3-C4-C5-Br6 -58°; C4-C5-C7-C8 -133°,0.019
4,H12-O1-C2-C3 65°; O1-C2-C3-C4 51°; C2-C3-C4-C5 55°; C3-C4-C5-Br6 179°; C4-C5-C7-C8 -134°,0.024
5,H12-O1-C2-C3 -63°; O1-C2-C3-C4 -178°; C2-C3-C4-C5 -180°; C3-C4-C5-Br6 -176°; C4-C5-C7-C8 -134°,0.036

### CC(=O)Cc1ccc(CF)cc1

conformer,shape,ΔE (eV)
1,C1-C2-C4-C5 77°; C2-C4-C5-C6 -113°; C7-C8-C9-F10 6°,0.000
2,C1-C2-C4-C5 -75°; C2-C4-C5-C6 -68°; C7-C8-C9-F10 167°,0.000
3,C1-C2-C4-C5 74°; C2-C4-C5-C6 -109°; C7-C8-C9-F10 3°,0.002
4,C1-C2-C4-C5 -162°; C2-C4-C5-C6 -65°; C7-C8-C9-F10 -171°,0.044
5,C1-C2-C4-C5 178°; C2-C4-C5-C6 -97°; C7-C8-C9-F10 -3°,0.050

### COCNC(=O)OCCc1ccccc1

conformer,shape,ΔE (eV)
1,C1-O2-C3-N4 69°; O2-C3-N4-C5 -99°; C3-N4-C5-O6 -8°; N4-C5-O7-C8 -179°; C5-O7-C8-C9 82°,0.000
2,C1-O2-C3-N4 69°; O2-C3-N4-C5 -98°; C3-N4-C5-O6 -8°; N4-C5-O7-C8 -179°; C5-O7-C8-C9 82°,0.000
3,C1-O2-C3-N4 69°; O2-C3-N4-C5 -98°; C3-N4-C5-O6 -8°; N4-C5-O7-C8 177°; C5-O7-C8-C9 -82°,0.002
4,C1-O2-C3-N4 174°; O2-C3-N4-C5 -79°; C3-N4-C5-O6 161°; N4-C5-O7-C8 179°; C5-O7-C8-C9 -84°,0.076
5,C1-O2-C3-N4 177°; O2-C3-N4-C5 -76°; C3-N4-C5-O6 163°; N4-C5-O7-C8 -180°; C5-O7-C8-C9 -81°,0.119

### C#C/C(S)=C/n1ccc(B(O)OC)n1

conformer,shape,ΔE (eV)
1,C2-C3-S4-H16 3°; C3-C5-N6-C7 -10°; C8-C9-B10-O11 -179°; C9-B10-O11-H20 0°; C9-B10-O12-C13 180°,0.000
2,C2-C3-S4-H16 2°; C3-C5-N6-C7 178°; C8-C9-B10-O11 0°; C9-B10-O11-H20 180°; C9-B10-O12-C13 0°,0.031
3,C2-C3-S4-H16 2°; C3-C5-N6-C7 -6°; C8-C9-B10-O11 2°; C9-B10-O11-H20 -180°; C9-B10-O12-C13 1°,0.120
4,C2-C3-S4-H16 1°; C3-C5-N6-C7 -10°; C8-C9-B10-O11 180°; C9-B10-O11-H20 180°; C9-B10-O12-C13 179°,0.249
5,C2-C3-S4-H16 6°; C3-C5-N6-C7 -19°; C8-C9-B10-O11 -18°; C9-B10-O11-H20 -5°; C9-B10-O12-C13 -2°,0.262

### C#C/C(S)=C\n1ccc(B(O)OC)n1

conformer,shape,ΔE (eV)
1,C2-C3-S4-H16 -52°; C3-C5-N6-C7 -3°; C8-C9-B10-O11 -179°; C9-B10-O11-H20 0°; C9-B10-O12-C13 -180°,0.000
2,C2-C3-S4-H16 52°; C3-C5-N6-C7 1°; C8-C9-B10-O11 180°; C9-B10-O11-H20 0°; C9-B10-O12-C13 0°; hydrogen bond O11-H···N14 2.26 Å,0.172
3,C2-C3-S4-H16 -53°; C3-C5-N6-C7 -4°; C8-C9-B10-O11 -1°; C9-B10-O11-H20 180°; C9-B10-O12-C13 180°,0.247
4,C2-C3-S4-H16 53°; C3-C5-N6-C7 5°; C8-C9-B10-O11 24°; C9-B10-O11-H20 6°; C9-B10-O12-C13 3°,0.263

### COC(=O)[C@H]1C(=O)NC(=O)[C@@H]1c1ccncc1

conformer,shape,ΔE (eV)
1,C1-O2-C3-O4 3°; O2-C3-C5-C6 88°; C9-C11-C12-C13 -33°,0.000
2,C1-O2-C3-O4 4°; O2-C3-C5-C6 88°; C9-C11-C12-C13 147°,0.001
3,C1-O2-C3-O4 3°; O2-C3-C5-C6 98°; C9-C11-C12-C13 -139°,0.021
4,C1-O2-C3-O4 -2°; O2-C3-C5-C6 -55°; C9-C11-C12-C13 -157°,0.054
5,C1-O2-C3-O4 -3°; O2-C3-C5-C6 -58°; C9-C11-C12-C13 159°,0.073